Computed tautomeric equilibria (gas phase, 298.15 K, ±0.6 kcal/mol)

| tautomer A | tautomer B | ΔH (A to B) (kcal/mol) | ΔG (A to B) (kcal/mol) | B at equilibrium (%) |
| --- | --- | --- | --- | --- |
| CCNc1cccc(N=C(C)O)c1 | CCNc1cccc(NC(C)=O)c1 | -10.8 | -11.4 | >99 |
| C=C(O)Nc1cccc(NCC)c1 | CCNc1cccc(NC(C)=O)c1 | -24.7 | -25.4 | >99 |
| CCc1cccc(NC=C(O)O)c1 | CCc1cccc(NCC(=O)O)c1 | -21.5 | -21.5 | >99 |
| CCc1cccc(N=CC(O)O)c1 | CCc1cccc(NCC(=O)O)c1 | -21.5 | -21.3 | >99 |
| CCc1cccc(N=CC(N)O)c1 | CCc1cccc(NCC(N)=O)c1 | -21.7 | -21.7 | >99 |
| CCc1cccc(NCC(=N)O)c1 | CCc1cccc(NCC(N)=O)c1 | -12.5 | -12.7 | >99 |
| CCc1cccc(NC=C(N)O)c1 | CCc1cccc(NCC(N)=O)c1 | -20.9 | -20.9 | >99 |
| CCc1cccc(NC=[N+]([O-])O)c1 | CCc1cccc(NC[N+](=O)[O-])c1 | -10.3 | -9.6 | >99 |
| CN(C)CNc1cccc(C(=N)O)c1 | CN(C)CNc1cccc(C(N)=O)c1 | -11.9 | -12.0 | >99 |
| CN(C)CN=C1C=CC=C(O)C1 | CN(C)CNc1cccc(O)c1 | -22.7 | -22.5 | >99 |
| CN(C)CN=C1C=C(O)C=CC1 | CN(C)CNc1cccc(O)c1 | -23.5 | -23.2 | >99 |
| CN(C)CNC1=CC(=O)CC=C1 | CN(C)CNc1cccc(O)c1 | -12.4 | -11.6 | >99 |
| CN(C)CN=C1C=CCC(=O)C1 | CN(C)CNc1cccc(O)c1 | -18.1 | -17.4 | >99 |
| CN(C)c1cccc(N=CCO)c1 | CN(C)c1cccc(NCC=O)c1 | -3.8 | -3.9 | >99 |
| CN(C)c1cccc(NC=CO)c1 | CN(C)c1cccc(NCC=O)c1 | -5.1 | -5.5 | >99 |
| C=C(O)c1cccc(NC)c1 | CNc1cccc(C(C)=O)c1 | -12.9 | -13.2 | >99 |